Effects of one substituent, computed (isolated molecules, 298.15 K, machine-learned potential, ±2 kJ/mol):

Bond dissociation enthalpy:

substituent	molecule	product	bond dissociation enthalpy (kJ/mol)
aminomethyl	NCc1cccc2ccc(C3CC3)cc12	NCc1cccc2ccc(C3CC3)[c]c12 + [H]	464.4
amino	Nc1cccc2ccc(C3CC3)cc12	Nc1cccc2ccc(C3CC3)[c]c12 + [H]	465.5
methoxycarbonyl	COC(=O)c1cccc2ccc(C3CC3)cc12	COC(=O)c1cccc2ccc(C3CC3)[c]c12 + [H]	466.2
carboxy	O=C(O)c1cccc2ccc(C3CC3)cc12	O=C(O)c1cccc2ccc(C3CC3)[c]c12 + [H]	466.5
vinyl	C=Cc1cccc2ccc(C3CC3)cc12	C=Cc1cccc2ccc(C3CC3)[c]c12 + [H]	466.7
dimethylamino	CN(C)c1cccc2ccc(C3CC3)cc12	CN(C)c1cccc2ccc(C3CC3)[c]c12 + [H]	468.1
H	c1ccc2cc(C3CC3)ccc2c1	[c]1c(C2CC2)ccc2ccccc12 + [H]	472.7
chloro	Clc1cccc2ccc(C3CC3)cc12	Clc1cccc2ccc(C3CC3)[c]c12 + [H]	473.7

Hydrolysis of the C(=O)-N bond with O:

substituent	molecule	product	reaction enthalpy (kJ/mol)
carboxy	CC(C)(C)N(C(=O)O)C(=O)O	CC(C)(C)NC(=O)O + O=C(O)O	-42.6
trifluoromethoxy	CC(C)(C)N(OC(F)(F)F)C(=O)O	CC(C)(C)NOC(F)(F)F + O=C(O)O	-21.5
vinyl	C=CN(C(=O)O)C(C)(C)C	C=CNC(C)(C)C + O=C(O)O	-4.2
4-fluorophenyl	CC(C)(C)N(C(=O)O)c1ccc(F)cc1	CC(C)(C)Nc1ccc(F)cc1 + O=C(O)O	16.1
ethyl	CCN(C(=O)O)C(C)(C)C	CCNC(C)(C)C + O=C(O)O	23.2
H	CC(C)(C)NC(=O)O	CC(C)(C)N + O=C(O)O	33.8

Proton affinity:

substituent	molecule	product	proton affinity (kJ/mol)
trifluoromethyl	NC(=O)c1cc(C(F)(F)F)on1	NC(=O)c1cc(C(F)(F)F)o[nH+]1	798.0
chloro	NC(=O)c1cc(Cl)on1	NC(=O)c1cc(Cl)o[nH+]1	824.7
acetyl	CC(=O)c1cc(C(N)=O)no1	CC(=O)c1cc(C(N)=O)[nH+]o1	827.4
methoxycarbonyl	COC(=O)c1cc(C(N)=O)no1	COC(=O)c1cc(C(N)=O)[nH+]o1	832.9
H	NC(=O)c1ccon1	NC(=O)c1cco[nH+]1	833.6
acetoxy	CC(=O)Oc1cc(C(N)=O)no1	CC(=O)Oc1cc(C(N)=O)[nH+]o1	861.6
phenyl	NC(=O)c1cc(-c2ccccc2)on1	NC(=O)c1cc(-c2ccccc2)o[nH+]1	871.1
amino	NC(=O)c1cc(N)on1	NC(=O)c1cc(N)o[nH+]1	883.0